Calculated bond dissociation enthalpy by substituent (isolated molecules, 298.15 K, ±2 kJ/mol)

substituent: molecule; product; bond dissociation enthalpy (kJ/mol)
- phenyl: CN(C)C1CCN(c2ccccc2)CC1; CN(C)C1C[CH]N(c2ccccc2)CC1 + [H]; 358
- isopropyl: CC(C)N1CCC(N(C)C)CC1; CC(C)N1[CH]CC(N(C)C)CC1 + [H]; 374
- carbamoyl: CN(C)C1CCN(C(N)=O)CC1; CN(C)C1C[CH]N(C(N)=O)CC1 + [H]; 383
- methyl: CN1CCC(N(C)C)CC1; CN1[CH]CC(N(C)C)CC1 + [H]; 385
- dimethylamino: CN(C)C1CCN(N(C)C)CC1; CN(C)C1C[CH]N(N(C)C)CC1 + [H]; 385
- aminomethyl: CN(C)C1CCN(CN)CC1; CN(C)C1C[CH]N(CN)CC1 + [H]; 385
- cyclopropyl: CN(C)C1CCN(C2CC2)CC1; CN(C)C1C[CH]N(C2CC2)CC1 + [H]; 387
- amino: CN(C)C1CCN(N)CC1; CN(C)C1C[CH]N(N)CC1 + [H]; 388
- methoxycarbonyl: COC(=O)N1CCC(N(C)C)CC1; COC(=O)N1[CH]CC(N(C)C)CC1 + [H]; 391
- mercapto: CN(C)C1CCN(S)CC1; CN(C)C1C[CH]N(S)CC1 + [H]; 392
- acetamido: CC(=O)NN1CCC(N(C)C)CC1; CC(=O)NN1[CH]CC(N(C)C)CC1 + [H]; 392
- methylsulfonyl: CN(C)C1CCN(S(C)(=O)=O)CC1; CN(C)C1C[CH]N(S(C)(=O)=O)CC1 + [H]; 395

- 2-furyl: Clc1ccc(CSSCc2ccco2)cc1; [S]SCc1ccc(Cl)cc1 + [CH2]c1ccco1; 194
- 2-thienyl: Clc1ccc(CSSCc2cccs2)cc1; [S]SCc1ccc(Cl)cc1 + [CH2]c1cccs1; 198
- propynyl: CC#CCSSCc1ccc(Cl)cc1; [CH2]C#CC + [S]SCc1ccc(Cl)cc1; 202
- phenoxy: Clc1ccc(CSSCOc2ccccc2)cc1; [S]SCc1ccc(Cl)cc1 + [CH2]Oc1ccccc1; 251
- H: CSSCc1ccc(Cl)cc1; [CH3] + [S]SCc1ccc(Cl)cc1; 252
- 2-oxopropyl: CC(=O)CCSSCc1ccc(Cl)cc1; [CH2]CC(C)=O + [S]SCc1ccc(Cl)cc1; 261
- methylsulfonyl: CS(=O)(=O)CSSCc1ccc(Cl)cc1; [CH2]S(C)(=O)=O + [S]SCc1ccc(Cl)cc1; 264

- vinyl: C=CCN(C)C(=O)CCl; C=C[CH]N(C)C(=O)CCl + [H]; 348
- methylthio: CSCN(C)C(=O)CCl; CS[CH]N(C)C(=O)CCl + [H]; 386
- H: CN(C)C(=O)CCl; [CH2]N(C)C(=O)CCl + [H]; 389
- cyclopropyl: CN(CC1CC1)C(=O)CCl; CN([CH]C1CC1)C(=O)CCl + [H]; 389
- mercapto: CN(CS)C(=O)CCl; CN([CH]S)C(=O)CCl + [H]; 391
- carbamoyl: CN(CC(N)=O)C(=O)CCl; CN([CH]C(N)=O)C(=O)CCl + [H]; 392
- ethyl: CCCN(C)C(=O)CCl; CC[CH]N(C)C(=O)CCl + [H]; 393
- nitro: CN(C[N+](=O)[O-])C(=O)CCl; CN([CH][N+](=O)[O-])C(=O)CCl + [H]; 393
- hydroxymethyl: CN(CCO)C(=O)CCl; CN([CH]CO)C(=O)CCl + [H]; 395
- isopropyl: CC(C)CN(C)C(=O)CCl; CC(C)[CH]N(C)C(=O)CCl + [H]; 395
- methoxy: COCN(C)C(=O)CCl; CO[CH]N(C)C(=O)CCl + [H]; 398
- acetoxy: CC(=O)OCN(C)C(=O)CCl; CC(=O)O[CH]N(C)C(=O)CCl + [H]; 412